Computed positions (Å), a relaxed molecule. Atoms in the order of the SMILES, hydrogens last

atom x y z
C1 -1.569 1.245 -0.711
S2 0.002 0.944 -1.539
C3 0.562 -0.437 -0.573
O4 0.901 -0.001 0.759
C5 1.381 -0.971 1.547
O6 1.545 -2.115 1.223
H7 -2.060 2.052 -1.247
H8 -2.197 0.357 -0.751
H9 -1.406 1.546 0.320
H10 -0.204 -1.208 -0.505
H11 1.444 -0.852 -1.057
H12 1.602 -0.561 2.535

Bonds of each atom but hydrogen, with their lengths:
C1: S2 1.801, H7 1.086, H8 1.088, H9 1.086
S2: C1 1.801, C3 1.776
C3: S2 1.776, O4 1.442, H10 1.089, H11 1.088
O4: C3 1.442, C5 1.339
C5: O4 1.339, O6 1.200, H12 1.092
O6: C5 1.200

Double bond: C5=O6

SMILES: CSCOC=O